Calculated positions (Å), a relaxed molecule. Atoms in the order of the SMILES, hydrogens last

22
C6H11NO4
C -1.107 1.071 2.565
O -0.817 -0.299 2.296
C 0.020 -0.529 1.270
C 0.157 -2.013 1.018
O -0.788 -2.471 0.075
N 0.546 0.439 0.638
C 1.429 0.182 -0.482
C 0.976 1.011 -1.672
C -0.322 0.521 -2.246
O -0.797 -0.577 -2.084
O -0.913 1.445 -3.018
H -1.559 1.541 1.695
H -1.799 1.061 3.400
H -0.199 1.612 2.820
H 1.179 -2.246 0.713
H -0.048 -2.535 1.949
H -0.733 -1.912 -0.711
H 2.434 0.508 -0.207
H 1.489 -0.867 -0.778
H 0.861 2.056 -1.392
H 1.712 0.966 -2.479
H -1.717 1.038 -3.367

Bonds of each atom but hydrogen, with their lengths:
C1: O2 1.426, H12 1.087, H13 1.085, H14 1.087
O2: C1 1.426, C3 1.344
C3: O2 1.344, C4 1.511, N6 1.270
C4: C3 1.511, O5 1.411, H15 1.092, H16 1.087
O5: C4 1.411, H17 0.966
N6: C3 1.270, C7 1.449
C7: N6 1.449, C8 1.519, H18 1.092, H19 1.092
C8: C7 1.519, C9 1.501, H20 1.088, H21 1.093
C9: C8 1.501, O10 1.207, O11 1.341
O10: C9 1.207
O11: C9 1.341, H22 0.966

Double bonds: C3=N6, C9=O10

SMILES: CO/C(CO)=N/CCC(=O)O